Deprotonation enthalpies, calculated (gas phase, 298.15 K, ±0.02 eV)

**CC(=O)OOCP(C)C**

ion formed: atom, deprotonation enthalpy (eV)
[CH2-]C(=O)OOCP(C)C: C, 15.745

**CC(=O)OOCS(C)=O**

[CH2-]C(=O)OOCS(C)=O: C, 15.480
[CH2-]S(=O)COOC(C)=O: C, 15.769

**CC(=O)OOCc1ccc(C#N)cc1**

[CH2-]C(=O)OOCc1ccc(C#N)cc1: C, 15.459